# Geometry (calculated, isolated molecules, Å, at the energy minimum)

## COC/C(=N\CC(F)(F)F)OC, C6H10F3NO2

22
COC/C(=N\CC(F)(F)F)OC C6H10F3NO2
H 0.7174 2.8364 -0.8922
F -0.0168 1.8539 2.8792
C 0.5580 0.6517 2.7812
H -0.4590 -2.4672 -2.1970
C 0.0593 -0.1196 1.5837
F 0.2744 -0.0193 3.9074
O -1.2068 -1.8091 -0.3785
H 0.9602 2.6092 -2.6509
H -0.0862 -3.4436 -0.7578
C -0.1897 -2.4326 -1.1381
O -0.0967 1.1427 -1.7719
C -1.4897 -0.5125 -0.8404
H -2.3465 -0.1576 -0.2678
H 1.8922 1.6472 -1.4654
F 1.8779 0.8391 2.7510
N 0.3753 0.6219 0.3877
C 0.9395 2.1234 -1.6823
C -0.3297 0.4450 -0.6483
H -1.7561 -0.5173 -1.9002
H 0.7640 -1.9071 -1.0333
H 0.5654 -1.0851 1.5970
H -1.0062 -0.2996 1.7369

Rotational constants (GHz): 1.220, 0.569, 0.447

## COC/C(=N\CCC(C)=O)OC, C8H15NO3

27
COC/C(=N\CCC(C)=O)OC C8H15NO3
H 0.3826 1.5904 -1.3418
N 0.1794 -0.7609 0.2346
H -3.3872 2.2415 1.8815
H 2.8148 -0.3796 -3.0508
C 2.9625 -0.2956 -1.9702
H 0.6677 0.5768 -2.7784
C 0.8516 0.6789 -1.7060
O -0.3289 -1.3540 -1.9024
H -3.2280 0.5125 2.2662
H -0.2823 -3.0940 -0.7751
O 2.2329 0.7924 -1.4438
H 4.0109 -0.1054 -1.7621
H 2.6678 -1.2388 -1.5011
C 0.2225 -0.5086 -1.0047
H 0.0855 1.1772 2.9861
H 1.1374 1.0941 0.6994
H -2.5528 1.7023 3.3655
C -1.4420 1.4169 1.5516
C -2.7384 1.4863 2.3134
H 1.5543 -0.2882 1.7057
C 0.7364 0.1991 1.1736
H -1.3659 -3.0486 -2.1982
H -1.7935 -2.1834 -0.6925
O -1.2863 2.0049 0.5028
H -0.7774 -0.3077 2.6254
C -0.9831 -2.4921 -1.3496
C -0.3406 0.5835 2.1711

Rotational constants (GHz): 1.303, 0.574, 0.482